Calculated geometry and vibrations of C=C[C@]1(OC(=O)[C@H]2C[C@](N)([N+](=O)[O-])C[C@@H]2NC)CCNC1, C13H22N4O4 (gas phase, Å, at the energy minimum)

43
C=C[C@]1(OC(=O)[C@H]2C[C@](N)([N+](=O)[O-])C[C@@H]2NC)CCNC1 C13H22N4O4
H -1.82 2.99 -0.21
H 4.30 -0.59 -3.52
H 1.32 -1.96 -1.92
H -3.21 -0.55 -1.12
O -0.82 -1.25 -0.86
C 2.02 0.32 0.44
H -1.90 -0.92 1.32
H 3.00 0.50 -3.03
H 1.41 0.70 -1.61
O -0.74 0.90 -0.16
H 3.94 -0.91 -1.19
N -4.32 1.21 -0.77
O 4.49 -0.95 1.17
N 1.06 -1.16 2.12
C 2.12 -1.02 1.19
C 1.29 -0.07 -0.85
O 3.55 -1.21 3.09
N 3.51 -1.07 1.89
C -2.40 0.04 1.35
H 3.01 0.69 0.20
H -2.45 2.69 1.40
H -3.76 1.28 2.41
H 1.10 -0.46 2.85
C -0.20 -0.24 -0.63
N 3.27 -1.28 -1.85
C 1.96 -1.40 -1.24
C -3.07 0.52 -1.02
H -3.98 3.27 -0.99
H 2.62 -1.04 -3.81
H -4.68 2.81 0.55
H 1.21 -2.74 0.29
C -2.53 2.39 0.36
C -3.96 2.52 -0.20
H 2.98 -2.75 0.13
H 1.49 1.07 1.03
C -3.23 0.33 2.35
H -3.41 -0.38 3.14
H -2.61 0.90 -1.94
C 2.09 -2.12 0.11
H -4.83 0.68 -0.07
C 3.29 -0.56 -3.10
C -2.15 0.92 0.16
H 1.07 -2.07 2.55

Frequencies (harmonic, cm-1): 22, 31, 51, 56, 70, 73, 86, 108, 120, 128, 154, 173, 196, 212, 256, 284, 285, 297, 308, 325, 343, 357, 368, 400, 420, 436, 458, 488, 505, 528, 599, 652, 669, 707, 719, 732, 742, 770, 780, 808, 818, 834, 836, 844, 867, 888, 908, 933, 938, 944, 953, 979, 995, 1016, 1021, 1038, 1047, 1051, 1076, 1083, 1089, 1110, 1141, 1148, 1165, 1168, 1179, 1197, 1220, 1239, 1247, 1276, 1290, 1293, 1309, 1316, 1321, 1326, 1330, 1337, 1351, 1364, 1373, 1381, 1393, 1398, 1458, 1460, 1474, 1481, 1490, 1497, 1503, 1504, 1509, 1526, 1535, 1602, 1677, 1685, 1781, 2972, 3032, 3056, 3070, 3079, 3081, 3084, 3089, 3092, 3102, 3124, 3132, 3143, 3146, 3147, 3160, 3187, 3236, 3517, 3524, 3530, 3605
Zero-point energy: 957 kJ/mol
Entropy at 298.15 K (vibrations below 60 cm^-1 counted as 60): 626.1 J/(mol K)
Rotational constants (GHz): 0.566, 0.183, 0.155